Reaction enthalpies from bond strengths (computed, isolated molecules, 298.15 K, bond dissociation enthalpies in kcal/mol, from a machine-learned potential, ±0.5 kcal/mol)

CCc1cc(=O)[nH]c(=O)[nH]1 + ammonia, N -> NCc1cc(=O)[nH]c(=O)[nH]1 + methane, C; broken C-C in CCc1cc(=O)[nH]c(=O)[nH]1 78.6, N-H in ammonia, N 107.2; formed C-N in NCc1cc(=O)[nH]c(=O)[nH]1 76.1, C-H in methane, C 104.7; ΔH 185.8 - 180.8 = 5.0 kcal/mol

NCCC#CCCN + hydrogen chloride, Cl -> NCl + CCC#CCCN; broken N-C in NCCC#CCCN 87.2, Cl-H in hydrogen chloride, Cl 103.0; formed N-Cl in NCl 61.3, C-H in CCC#CCCN 102.3; ΔH 190.2 - 163.6 = 26.6 kcal/mol

CCc1ccc2cc(C#N)oc2c1 + methane, C -> CC(C)c1ccc2cc(C#N)oc2c1 + hydrogen, [H][H]; broken C-H in CCc1ccc2cc(C#N)oc2c1 86.2, C-H in methane, C 104.7; formed C-C in CC(C)c1ccc2cc(C#N)oc2c1 75.3, H-H in hydrogen, [H][H] 104.1; ΔH 190.9 - 179.4 = 11.5 kcal/mol